Computed reaction energies (isolated molecules, 298.15 K, from a machine-learned potential, ±0.9 kcal/mol):

reaction: type, reaction enthalpy (kcal/mol)
C=CC(OC=CC(=C)C)c1ccc(OC)cc1 + O[N+](=O)[O-] (nitric acid) → C=CC(OC=CC(=C)C)c1ccc(OC)c([N+](=O)[O-])c1 + O (water): nitration of the aromatic ring with nitric acid, -25.2
C=CC(OC=CC(=C)C)c1ccc(OC)cc1 + O (water) → C=C(C)C=COC(CCO)c1ccc(OC)cc1: addition of water to the C=C bond, -10.4
C=CC(OC=CC(=O)O)P(C)C + ClCl (chlorine) → C=CC(OC=CC(=O)O)P(C)CCl + Cl (hydrogen chloride): chlorination of a saturated carbon, -23.8
C=CC(OC=CC(=O)O)P(C)C + C=CC=C (1,3-butadiene) → C=CC(OC1CC=CCC1C(=O)O)P(C)C: Diels-Alder reaction with 1,3-butadiene, -35.4